**Electron affinities of radicals, calculated (gas phase, 298.15 K, from a machine-learned potential, ±0.6 kcal/mol)**

| radical | anion | electron affinity (kcal/mol) |
| --- | --- | --- |
| CC(=O)OCC(C)(C)[NH] | CC(=O)OCC(C)(C)[NH-] | 28.9 |
| CN(C)C[CH]C#N | CN(C)C[CH-]C#N | 37.5 |
| CC(C)(C)c1ccc2cc([NH])oc2c1 | CC(C)(C)c1ccc2cc([NH-])oc2c1 | 41.8 |
| [CH2]C(=O)N1CCCC1OCc1ccccc1C(=O)O | [CH2-]C(=O)N1CCCC1OCc1ccccc1C(=O)O | 45.5 |
| [CH2]C(=O)OCC(C)(C)N | [CH2-]C(=O)OCC(C)(C)N | 45.8 |
| [O]C(CF)Cc1ccccc1 | [O-]C(CF)Cc1ccccc1 | 58.6 |
| CS(=O)(=O)[C](O)C(=O)OC[N+](=O)[O-] | CS(=O)(=O)[C-](O)C(=O)OC[N+](=O)[O-] | 65.3 |
| [CH2]S(=O)(=O)C(O)C(=O)OC[N+](=O)[O-] | [CH2-]S(=O)(=O)C(O)C(=O)OC[N+](=O)[O-] | 71.4 |
| CC(=O)N1CCCC1OCc1ccccc1C([O])=O | CC(=O)N1CCCC1OCc1ccccc1C(=O)[O-] | 89.0 |